# Enthalpies of isomers (calculated, gas phase, 298.15 K)

## C7H10BN5O8 (±0.3 kcal/mol)

isomer: ΔH relative to the lowest isomer listed (kcal/mol)
CC(=O)/C(=N/O)Oc1nc([C@](O)(OB(O)O)C(N)=O)n[nH]1: 0.0
CC(=O)/C(=N\O)Oc1nc([C@](O)(OB(O)O)C(N)=O)n[nH]1: 5.5

## C11H21N (±0.2 kcal/mol)

CN(C)[C@H]1CCC[C@H]2CCC[C@@H]21: 0.0
CN(C)[C@H]1CCC[C@H]2CCC[C@H]21: 0.9
CN(C)[C@H]1CCC[C@@H]2CCC[C@@H]21: 2.4
CN(C)[C@H]1CCC[C@@H]2CCC[C@H]21: 5.0

## C12H10O3 (±0.7 kcal/mol)

O=C(O)c1cccc2ccc(CO)cc12: 0.0
C#Cc1cccc(C(=O)COC(C)=O)c1: 50.1
C#CCC(=O)C(=O)COc1ccccc1: 80.4